**Conformers, computed (isolated molecules, atoms numbered as in the SMILES, hydrogens last, from a machine-learned potential, ±0.1 kcal/mol)**

**OCCC#Cc1nnc[nH]1**

{"conformer": "1", "shape": "H11-O1-C2-C3 -65°; O1-C2-C3-C4 61°", "delta_e_kcal_per_mol": 0.00}
{"conformer": "2", "shape": "H11-O1-C2-C3 -180°; O1-C2-C3-C4 -180°", "delta_e_kcal_per_mol": 1.04}
{"conformer": "3", "shape": "H11-O1-C2-C3 -75°; O1-C2-C3-C4 -178°", "delta_e_kcal_per_mol": 1.39}
{"conformer": "4", "shape": "H11-O1-C2-C3 75°; O1-C2-C3-C4 178°", "delta_e_kcal_per_mol": 1.43}
{"conformer": "5", "shape": "H11-O1-C2-C3 173°; O1-C2-C3-C4 -66°", "delta_e_kcal_per_mol": 1.45}

17
OCCC#Cc1nnc[nH]1 conformer 1, 0.00 kcal/mol
O 1.8242 0.2892 2.5840
C 0.5220 0.7218 2.9078
C -0.1100 1.5386 1.7803
C -0.2251 0.7336 0.5682
C -0.2606 -0.0055 -0.3866
C -0.3103 -0.8516 -1.5228
N -0.0510 -2.1393 -1.5498
N -0.2129 -2.5617 -2.8512
C -0.5618 -1.5208 -3.5590
N -0.6388 -0.4147 -2.7743
H 1.7594 -0.3209 1.8444
H -0.1258 -0.1227 3.1543
H 0.6196 1.3493 3.7907
H -1.0964 1.8887 2.0889
H 0.5103 2.4121 1.5789
H -0.7634 -1.5189 -4.6148
H -0.8796 0.5228 -3.0389

17
OCCC#Cc1nnc[nH]1 conformer 2, 1.04 kcal/mol
O -3.7248 -1.2613 1.4178
C -2.3373 -0.9859 1.3319
C -2.1092 -0.3330 -0.0219
C -0.6989 -0.0139 -0.2126
C 0.4821 0.2198 -0.3020
C 1.8658 0.4989 -0.4292
N 2.8036 0.2350 0.4523
N 3.9983 0.6713 -0.0785
C 3.7410 1.1794 -1.2538
N 2.4131 1.0986 -1.5274
H -3.9017 -1.6718 2.2649
H -2.0163 -0.3062 2.1241
H -1.7444 -1.9004 1.4019
H -2.4509 -1.0094 -0.8055
H -2.7115 0.5733 -0.0860
H 4.4647 1.6053 -1.9249
H 1.9263 1.4003 -2.3512

17
OCCC#Cc1nnc[nH]1 conformer 3, 1.39 kcal/mol
O -3.8622 1.0188 -1.2460
C -2.5723 0.4658 -1.0757
C -1.9549 0.8824 0.2591
C -0.6093 0.3426 0.4174
C 0.4903 -0.1459 0.5173
C 1.7831 -0.7099 0.6553
N 2.0951 -1.8042 1.3123
N 3.4555 -1.9819 1.1888
C 3.9143 -0.9953 0.4657
N 2.9054 -0.1629 0.1009
H -4.4757 0.5417 -0.6852
H -1.9659 0.8490 -1.8932
H -2.5880 -0.6232 -1.1522
H -1.9335 1.9704 0.3176
H -2.5800 0.5252 1.0797
H 4.9422 -0.8467 0.1883
H 2.9558 0.6740 -0.4502

17
OCCC#Cc1nnc[nH]1 conformer 4, 1.43 kcal/mol
O -2.7693 3.1986 -0.0837
C -2.1641 1.9218 -0.0280
C -0.6484 2.0154 -0.2043
C -0.0252 0.7006 -0.1013
C 0.4228 -0.4172 -0.0135
C 0.9752 -1.7189 0.0844
N 0.3348 -2.8570 -0.0603
N 1.2545 -3.8685 0.1116
C 2.4102 -3.3093 0.3522
N 2.2946 -1.9562 0.3476
H -2.7876 3.4898 -0.9966
H -2.5835 1.2446 -0.7745
H -2.3924 1.5166 0.9548
H -0.4191 2.4538 -1.1777
H -0.2446 2.6839 0.5560
H 3.3336 -3.8299 0.5309
H 3.0085 -1.2681 0.5022

**O=C(C[C@H]1CCN1)c1ccccc1**

{"conformer": "1", "shape": "O1-C2-C3-C4 -7°; C2-C3-C4-C5 -171°; O1-C2-C8-C9 1°", "delta_e_kcal_per_mol": 0.00}
{"conformer": "2", "shape": "O1-C2-C3-C4 -83°; C2-C3-C4-C5 179°; O1-C2-C8-C9 166°", "delta_e_kcal_per_mol": 0.88}
{"conformer": "3", "shape": "O1-C2-C3-C4 89°; C2-C3-C4-C5 -164°; O1-C2-C8-C9 -177°", "delta_e_kcal_per_mol": 1.82}
{"conformer": "4", "shape": "O1-C2-C3-C4 -97°; C2-C3-C4-C5 69°; O1-C2-C8-C9 1°", "delta_e_kcal_per_mol": 1.91}
{"conformer": "5", "shape": "O1-C2-C3-C4 3°; C2-C3-C4-C5 -167°; O1-C2-C8-C9 178°", "delta_e_kcal_per_mol": 2.49}